# Enthalpies of isomers of C4H8N2S, computed (gas phase, 298.15 K, machine-learned potential, ±0.7 kJ/mol)

isomer: relative enthalpy (kJ/mol)
- NC/C=C\C=N/S: 13
- NC/C=C\C=N\S: 9
- NC/C=C/C=N\S: 3
- NC/C=C/C=N/S: 0